Heats of reaction (computed, gas phase, 298.15 K, from a machine-learned potential, ±3 kJ/mol)

reaction: type | ΔH (kJ/mol) | ΔG (kJ/mol)
CC(=O)OC(C)(O)C#N + water (O) = acetic acid (CC(=O)O) + CC(O)(O)C#N: hydrolysis of the C(=O)-O bond | 8.9 | 1.0
CC(=O)OC(C)(O)C#N + water (O) = CC(=O)OC(C)(O)C(N)=O: addition of water to the C≡N bond | -100.9 | -51.5
C=CC=C(C=O)C(=C)C + methane (C) = C=C(C)C(=C)C=O + propene (C=CC): exchange of groups with methane | 39.1 | 30.1
C=CC=C(C=O)C(=C)C + hydrogen cyanide (C#N) = C=CC=C(C(=C)C)C(O)C#N: addition of hydrogen cyanide to the carbonyl group | -32.3 | 13.2
C1CC2OCCC2CO1 + chlorine (ClCl) = ClC1CC2OCCC2CO1 + hydrogen chloride (Cl): chlorination of a saturated carbon | -130.6 | -127.5
C1CC2OCCC2CO1 + chlorine (ClCl) = ClC1COC2CCOCC12 + hydrogen chloride (Cl): chlorination of a saturated carbon | -124.8 | -121.2
C[Si](C)(C)C1CC1=O + chlorine (ClCl) = C[Si](C)(C)C1C(=O)C1Cl + hydrogen chloride (Cl): chlorination of a saturated carbon | -108.8 | -106.2
C[Si](C)(C)C1CC1=O + hydroxylamine (NO) = C[Si](C)(C)C1CC1=NO + water (O): oxime formation | -48.2 | -42.2
C[SiH3] + chlorine (ClCl) = [SiH3]CCl + hydrogen chloride (Cl): chlorination of a saturated carbon | -99.2 | -101.0
CC(Cl)=C=O + chlorine (ClCl) = O=C=C(Cl)CCl + hydrogen chloride (Cl): chlorination of a saturated carbon | -109.7 | -108.0
CC(Cl)=C=O + methane (C) = ethane (CC) + O=C=CCl: exchange of groups with methane | 22.5 | 20.1
CCOC=O + chlorine (ClCl) = CC(Cl)OC=O + hydrogen chloride (Cl): chlorination of a saturated carbon | -120.7 | -117.7
CCOC=O + hydrogen peroxide (OO) = CCOC(=O)O + water (O): oxidation of the C(=O)-H group with hydrogen peroxide | -340.2 | -334.7
OC1CCN(Cl)CC1 = O=C1CCN(Cl)CC1 + hydrogen ([H][H]): loss of hydrogen from the alcohol | 68.2 | 31.3
OC1CCN(Cl)CC1 + chlorine (ClCl) = OC1CCN(Cl)C(Cl)C1 + hydrogen chloride (Cl): chlorination of a saturated carbon | -118.8 | -116.4